# Conformers (computed, gas phase, atoms numbered as in the SMILES, hydrogens last, machine-learned potential, ±0.1 kcal/mol)

## C=C[C@@H](C=O)OC/C=C\C(F)F

{"conformer": "1", "shape": "C1-C2-C3-C4 -106°; C2-C3-C4-O5 -77°; C2-C3-O6-C7 78°; C3-O6-C7-C8 71°; O6-C7-C8-C9 -115°", "delta_e_kcal_per_mol": 0.00}
{"conformer": "2", "shape": "C1-C2-C3-C4 -109°; C2-C3-C4-O5 -93°; C2-C3-O6-C7 169°; C3-O6-C7-C8 -77°; O6-C7-C8-C9 -16°", "delta_e_kcal_per_mol": 0.00}
{"conformer": "3", "shape": "C1-C2-C3-C4 99°; C2-C3-C4-O5 117°; C2-C3-O6-C7 174°; C3-O6-C7-C8 -65°; O6-C7-C8-C9 109°", "delta_e_kcal_per_mol": 0.07}
{"conformer": "4", "shape": "C1-C2-C3-C4 106°; C2-C3-C4-O5 116°; C2-C3-O6-C7 171°; C3-O6-C7-C8 -80°; O6-C7-C8-C9 -11°", "delta_e_kcal_per_mol": 0.13}
{"conformer": "5", "shape": "C1-C2-C3-C4 -120°; C2-C3-C4-O5 -86°; C2-C3-O6-C7 167°; C3-O6-C7-C8 174°; O6-C7-C8-C9 -38°", "delta_e_kcal_per_mol": 0.63}

## C#CCN(C)/C=C/C(=O)OC

{"conformer": "1", "shape": "C2-C3-N4-C5 -65°; C3-N4-C6-C7 -158°; C6-C7-C8-O9 0°; C7-C8-O10-C11 179°", "delta_e_kcal_per_mol": 0.00}
{"conformer": "2", "shape": "C2-C3-N4-C5 75°; C3-N4-C6-C7 -7°; C6-C7-C8-O9 0°; C7-C8-O10-C11 179°", "delta_e_kcal_per_mol": 0.31}
{"conformer": "3", "shape": "C2-C3-N4-C5 66°; C3-N4-C6-C7 156°; C6-C7-C8-O9 179°; C7-C8-O10-C11 180°", "delta_e_kcal_per_mol": 0.89}

## C#CCN(C)/C=C\C(=O)OC

{"conformer": "1", "shape": "C2-C3-N4-C5 73°; C3-N4-C6-C7 -23°; C6-C7-C8-O9 -13°; C7-C8-O10-C11 177°", "delta_e_kcal_per_mol": 0.00}
{"conformer": "2", "shape": "C2-C3-N4-C5 69°; C3-N4-C6-C7 -178°; C6-C7-C8-O9 13°; C7-C8-O10-C11 -176°", "delta_e_kcal_per_mol": 0.69}
{"conformer": "3", "shape": "C2-C3-N4-C5 74°; C3-N4-C6-C7 162°; C6-C7-C8-O9 -15°; C7-C8-O10-C11 176°", "delta_e_kcal_per_mol": 1.06}

## CC[C@@H](C)c1nn[nH]c1[C@@H](C)CS(=O)(=O)Nc1ncncn1

{"conformer": "1", "shape": "C1-C2-C3-C4 65°; C2-C3-C5-N6 -86°; N8-C9-C10-C11 135°; C9-C10-C12-S13 59°; C10-C12-S13-O14 33°", "delta_e_kcal_per_mol": 0.00}
{"conformer": "2", "shape": "C1-C2-C3-C4 173°; C2-C3-C5-N6 -70°; N8-C9-C10-C11 -109°; C9-C10-C12-S13 76°; C10-C12-S13-O14 92°; hydrogen bond N8-H···N18 2.03 Å", "delta_e_kcal_per_mol": 0.64}
{"conformer": "3", "shape": "C1-C2-C3-C4 174°; C2-C3-C5-N6 -53°; N8-C9-C10-C11 113°; C9-C10-C12-S13 178°; C10-C12-S13-O14 -33°", "delta_e_kcal_per_mol": 3.21}
{"conformer": "4", "shape": "C1-C2-C3-C4 175°; C2-C3-C5-N6 -59°; N8-C9-C10-C11 -36°; C9-C10-C12-S13 162°; C10-C12-S13-O14 -34°", "delta_e_kcal_per_mol": 3.33}
{"conformer": "5", "shape": "C1-C2-C3-C4 63°; C2-C3-C5-N6 -43°; N8-C9-C10-C11 -28°; C9-C10-C12-S13 174°; C10-C12-S13-O14 -163°", "delta_e_kcal_per_mol": 3.74}

## CC[C@@H](C)c1nn[nH]c1[C@H](C)CS(=O)(=O)Nc1ncncn1

{"conformer": "1", "shape": "C1-C2-C3-C4 63°; C2-C3-C5-N6 117°; N8-C9-C10-C11 53°; C9-C10-C12-S13 80°; C10-C12-S13-O14 111°; hydrogen bond N8-H···O15 2.06 Å", "delta_e_kcal_per_mol": 0.00}
{"conformer": "2", "shape": "C1-C2-C3-C4 -67°; C2-C3-C5-N6 90°; N8-C9-C10-C11 81°; C9-C10-C12-S13 90°; C10-C12-S13-O14 -46°; hydrogen bond N8-H···O14 1.96 Å", "delta_e_kcal_per_mol": 0.37}
{"conformer": "3", "shape": "C1-C2-C3-C4 172°; C2-C3-C5-N6 -54°; N8-C9-C10-C11 -129°; C9-C10-C12-S13 -66°; C10-C12-S13-O14 78°", "delta_e_kcal_per_mol": 0.41}
{"conformer": "4", "shape": "C1-C2-C3-C4 175°; C2-C3-C5-N6 115°; N8-C9-C10-C11 70°; C9-C10-C12-S13 88°; C10-C12-S13-O14 -58°; hydrogen bond N8-H···O14 2.00 Å", "delta_e_kcal_per_mol": 0.68}
{"conformer": "5", "shape": "C1-C2-C3-C4 61°; C2-C3-C5-N6 -74°; N8-C9-C10-C11 71°; C9-C10-C12-S13 82°; C10-C12-S13-O14 -34°; hydrogen bond N8-H···O14 1.99 Å", "delta_e_kcal_per_mol": 0.87}

## O=C(Nc1ccnc([C@@H](O)c2cccnc2)n1)c1ncn[nH]1

{"conformer": "1", "shape": "O1-C2-N3-C4 0°; C2-N3-C4-C5 0°; N7-C8-C9-O10 -11°; C8-C9-O10-H27 8°; C8-C9-C11-C12 -97°; hydrogen bond O10-H···N7 1.98 Å", "delta_e_kcal_per_mol": 0.00}
{"conformer": "2", "shape": "O1-C2-N3-C4 -1°; C2-N3-C4-C5 0°; N7-C8-C9-O10 -17°; C8-C9-O10-H27 14°; C8-C9-C11-C12 79°; hydrogen bond O10-H···N7 2.00 Å", "delta_e_kcal_per_mol": 0.47}
{"conformer": "3", "shape": "O1-C2-N3-C4 2°; C2-N3-C4-C5 -2°; N7-C8-C9-O10 -11°; C8-C9-O10-H27 8°; C8-C9-C11-C12 85°; hydrogen bond O10-H···N7 1.98 Å", "delta_e_kcal_per_mol": 0.49}
{"conformer": "4", "shape": "O1-C2-N3-C4 1°; C2-N3-C4-C5 -1°; N7-C8-C9-O10 168°; C8-C9-O10-H27 10°; C8-C9-C11-C12 -101°; hydrogen bond O10-H···N17 2.00 Å", "delta_e_kcal_per_mol": 0.89}
{"conformer": "5", "shape": "O1-C2-N3-C4 0°; C2-N3-C4-C5 1°; N7-C8-C9-O10 -22°; C8-C9-O10-H27 27°; C8-C9-C11-C12 168°; hydrogen bond O10-H···N7 2.08 Å", "delta_e_kcal_per_mol": 1.84}